**Interaction energies (calculated, isolated molecules, molecules kept rigid in the shapes that they have in contact, zero with the same shapes far apart, ±0.4 kJ/mol)**

CC=C=COC and CC(C)=O, C···C

distance (Å),energy (kJ/mol)
2.94,-8.9
3.14,-19.2
3.34,-21.5
3.54,-20.3
3.74,-17.7
4.04,-13.7
4.34,-10.2
4.84,-6.3
5.34,-4.0
6.34,-1.8
7.34,-1.1
9.34,-0.4

C[C@@H](O)CCO and CN(C)C, H···N

distance (Å),energy (kJ/mol)
1.41,-15.4
1.61,-41.0
1.81,-46.5
2.01,-43.6
2.21,-37.7
2.51,-28.4
2.81,-20.7
3.31,-12.2
3.81,-7.5
4.81,-3.3
5.81,-1.6
7.81,-0.6

CO[C@@H]1CS1 and Oc1ccccc1, O···H

distance (Å),energy (kJ/mol)
1.45,-10.7
1.65,-30.8
1.85,-35.1
2.05,-32.8
2.25,-28.4
2.55,-21.4
2.85,-15.6
3.35,-9.2
3.85,-5.5
4.85,-2.2
5.85,-1.0
7.85,-0.4

CC and N#N, C···N

distance (Å),energy (kJ/mol)
3.15,-0.7
3.35,-2.4
3.55,-2.8
3.75,-2.6
3.95,-2.2
4.25,-1.6
4.55,-1.1
5.05,-0.6
5.55,-0.4
6.55,-0.2
7.55,-0.1
9.55,0.0